# Computed enthalpies of isomers (gas phase, 298.15 K)

## C11H13NO2 (±0.01 eV)

isomer	ΔH relative to the lowest isomer listed (eV)
Cc1ccc([C@H](C[C@@H]2CO2)N=O)cc1	0.000
Cc1ccc([C@H](C[C@H]2CO2)N=O)cc1	0.023

## C15H21BrClN2OP (±0.013 eV)

isomer	ΔH relative to the lowest isomer listed (eV)
C=Cc1cc(OC)nc2c1[C@H](CC)[C@@H](Cl)N[C@H]2[P@](C)CBr	0.000
C=Cc1cc(OC)nc2c1[C@H](CC)[C@H](Cl)N[C@H]2[P@@](C)CBr	0.041
C=Cc1cc(OC)nc2c1[C@H](CC)[C@H](Cl)N[C@@H]2[P@](C)CBr	0.096
C=Cc1cc(OC)nc2c1[C@H](CC)[C@H](Cl)N[C@H]2[P@](C)CBr	0.116

## C8H8F3N3O4 (±0.012 eV)

isomer	ΔH relative to the lowest isomer listed (eV)
CO[C@H]1c2ncoc2N[C@]1(N)C(=O)OC(F)(F)F	0.000
CO[C@H]1c2ncoc2N[C@@]1(N)C(=O)OC(F)(F)F	0.069

## C7H11NO2 (±0.02 eV)

isomer	ΔH relative to the lowest isomer listed (eV)
CC(=O)C/C=C\NC(C)=O	0.000
C=CCC(=O)CCC(N)=O	0.121
C=C(C)/C=N/CC(=O)OC	0.990
C=CC[C@](O)(C#N)CCO	1.135
C#CC[C@H](CN)OC(C)=O	1.556
C=CCC/C(=N\O)C(C)=O	2.211

## C7H9N3O2 (±0.02 eV)

isomer	ΔH relative to the lowest isomer listed (eV)
CN(C)[C@H]1C(=O)NC(=O)[C@@H]1C#N	0.000
COc1cnc(NC(C)=O)nc1	0.003
CO/N=C/c1ccc(NO)nc1	3.347

## C8H5F3S (±0.02 eV)

isomer	ΔH relative to the lowest isomer listed (eV)
FC(F)(F)c1ccc(C=S)cc1	0.000
FC(F)(F)C=C=Cc1cccs1	1.311
C#CCc1ccc(C(F)(F)F)s1	1.561
FC(F)(F)C#CCc1cccs1	1.728
FC(F)(F)C1=C[C@H]1c1cccs1	2.338

## C8H16OS2 (±0.02 eV)

isomer	ΔH relative to the lowest isomer listed (eV)
CC(=O)CCSSCC(C)C	0.000
CSCSC(=O)CC(C)(C)C	0.026
CS[C@H]1CC[C@H](O)[C@H](SC)C1	0.161
CO[C@H]1C[C@H](SC)CC[C@H]1S	0.579
CSCOC(=S)CC(C)(C)C	0.609
CS[C@@H]1CC[C@@H]([S@](C)=O)CC1	0.803
OCCCSSCC1CCC1	1.123
COCCSSCC1CCC1	1.585

## C7H8F3N3OS (±0.011 eV)

isomer	ΔH relative to the lowest isomer listed (eV)
FC(F)(F)OC[C@H]1c2nn[nH]c2C[C@H]1S	0.000
FC(F)(F)OC[C@H]1c2nn[nH]c2C[C@@H]1S	0.025